# Bond strengths (computed, isolated molecules, 298.15 K, machine-learned potential, ±0.02 eV)

## COC(=O)C1CCN(N)C(=O)C1

bond: radicals formed | bond dissociation enthalpy (eV)
C-O: C[O] (methoxy radical) + NN1CCC([C]=O)CC1=O | 4.370
C-H: COC(=O)C1[CH]CN(N)C(=O)C1 + [H] (hydrogen atom) | 4.367
C-H: [CH2]OC(=O)C1CCN(N)C(=O)C1 + [H] (hydrogen atom) | 4.319
C-H: COC(=O)C1[CH]C(=O)N(N)CC1 + [H] (hydrogen atom) | 4.107
C-C: CO[C]=O + NN1CC[CH]CC1=O | 3.992
C-H: COC(=O)C1C[CH]N(N)C(=O)C1 + [H] (hydrogen atom) | 3.971
C-H: COC(=O)[C]1CCN(N)C(=O)C1 + [H] (hydrogen atom) | 3.950
C-O: [CH3] (methyl radical) + NN1CCC(C([O])=O)CC1=O | 3.835
N-H: COC(=O)C1CCN([NH])C(=O)C1 + [H] (hydrogen atom) | 3.609
N-N: COC(=O)C1CC[N]C(=O)C1 + [NH2] (amino radical) | 3.283

## COC(=O)C1CCN(NC(C)=O)C(=O)C1

C-H: COC(=O)C1[CH]CN(NC(C)=O)C(=O)C1 + [H] (hydrogen atom) | 4.393
C-O: C[O] (methoxy radical) + CC(=O)NN1CCC([C]=O)CC1=O | 4.391
C-H: [CH2]OC(=O)C1CCN(NC(C)=O)C(=O)C1 + [H] (hydrogen atom) | 4.359
C-H: [CH2]C(=O)NN1CCC(C(=O)OC)CC1=O + [H] (hydrogen atom) | 4.281
C-H: COC(=O)C1[CH]C(=O)N(NC(C)=O)CC1 + [H] (hydrogen atom) | 4.132
N-H: COC(=O)C1CCN([N]C(C)=O)C(=O)C1 + [H] (hydrogen atom) | 4.097
C-H: COC(=O)C1C[CH]N(NC(C)=O)C(=O)C1 + [H] (hydrogen atom) | 4.046
C-C: CO[C]=O + CC(=O)NN1CC[CH]CC1=O | 4.035
C-H: COC(=O)[C]1CCN(NC(C)=O)C(=O)C1 + [H] (hydrogen atom) | 3.991
C-C: COC(=O)C1CCN(N[C]=O)C(=O)C1 + [CH3] (methyl radical) | 3.914
C-O: [CH3] (methyl radical) + CC(=O)NN1CCC(C([O])=O)CC1=O | 3.853
N-N: COC(=O)C1CC[N]C(=O)C1 + CC([NH])=O | 3.588
C-N: COC(=O)C1CCN([NH])C(=O)C1 + C[C]=O (acetyl radical) | 3.325